Computed bond lengths and angles of CN(C)[C@H]1C[C@@H]1NC(=O)N[C@H]1CCC[C@H]2NCC[C@H](Br)[C@@H]21 (isolated molecules, atoms numbered as in the SMILES, hydrogens last)

bond	length (Å)
C1-N2	1.455
N2-C3	1.452
N2-C4	1.428
C4-C5	1.500
C5-C6	1.504
C6-N7	1.429
N7-C8	1.380
C8=O9	1.221
C8-N10	1.373
N10-C11	1.458
C11-C12	1.542
C12-C13	1.531
C13-C14	1.526
C14-C15	1.542
C15-N16	1.461
N16-C17	1.460
C17-C18	1.528
C18-C19	1.519
C19-Br20	1.980
C19-C21	1.516
C6-C4	1.494
C21-C11	1.529
C21-C15	1.534
C1-H22	1.101
C1-H23	1.089
C1-H24	1.087
C3-H25	1.101
C3-H26	1.089
C3-H27	1.088
C4-H28	1.091
C5-H29	1.079
C5-H30	1.080
C6-H31	1.082
N7-H32	1.006
N10-H33	1.007
C11-H34	1.092
C12-H35	1.091
C12-H36	1.088
C13-H37	1.092
C13-H38	1.090
C14-H39	1.092
C14-H40	1.090
C15-H41	1.094
N16-H42	1.015
C17-H43	1.089
C17-H44	1.092
C18-H45	1.090
C18-H46	1.095
C19-H47	1.087
C21-H48	1.095

angle	value (degrees)
C1-N2-C3	111.0
C1-N2-C4	110.4
C3-N2-C4	111.0
N2-C4-C5	117.8
N2-C4-C6	117.1
C5-C4-C6	60.3
C4-C5-C6	59.7
C5-C6-N7	117.0
C5-C6-C4	60.1
N7-C6-C4	118.1
C6-N7-C8	118.5
N7-C8-O9	122.5
N7-C8-N10	113.9
O9-C8-N10	123.5